Calculated deprotonation enthalpies (isolated molecules, 298.15 K, ±2 kJ/mol)

**O=C(CCO)NCC(F)(F)F**

| ion formed | atom | deprotonation enthalpy (kJ/mol) |
| --- | --- | --- |
| O=C(CCO)[N-]CC(F)(F)F | N | 1420 |
| O=C([CH-]CO)NCC(F)(F)F | C | 1512 |

**O=C(CCO)NCC1CC1**

| ion formed | atom | deprotonation enthalpy (kJ/mol) |
| --- | --- | --- |
| O=C(CCO)[N-]CC1CC1 | N | 1461 |
| O=C(CC[O-])NCC1CC1 | O | 1484 |
| O=C([CH-]CO)NCC1CC1 | C | 1544 |